# Tautomeric equilibria, computed (gas phase, 298.15 K, ±3 kJ/mol)

| tautomer A | tautomer B | ΔH (A to B) (kJ/mol) | ΔG (A to B) (kJ/mol) | B at equilibrium (%) |
| --- | --- | --- | --- | --- |
| COC(C=O)NC(=O)c1ccccc1 | COC(=CO)NC(=O)c1ccccc1 | 26 | 30 | <1 |
| COC(C=O)NC(=O)c1ccccc1 | COC(C=O)N=C(O)c1ccccc1 | 48 | 50 | <1 |
| COC(C=O)NC(=O)c1ccccc1 | COC(=CO)N=C(O)c1ccccc1 | 56 | 59 | <1 |
| COC(CO)NC(=O)c1ccccc1 | COC(CO)N=C(O)c1ccccc1 | 50 | 51 | <1 |
| COC(F)NC(=O)c1ccccc1 | COC(F)N=C(O)c1ccccc1 | 46 | 49 | <1 |
| COC(NC(=O)c1ccccc1)C(C)=O | C=C(O)C(NC(=O)c1ccccc1)OC | 50 | 53 | <1 |
| COC(NC(=O)c1ccccc1)C(C)=O | COC(N=C(O)c1ccccc1)=C(C)O | 67 | 70 | <1 |
| COC(NC(=O)c1ccccc1)C(C)=O | COC(N=C(O)c1ccccc1)C(C)=O | 44 | 48 | <1 |
| COC(NC(=O)c1ccccc1)C(C)=O | COC(NC(=O)c1ccccc1)=C(C)O | 40 | 43 | <1 |
| COC(NC(=O)c1ccccc1)N(C)C | COC(N=C(O)c1ccccc1)N(C)C | 29 | 32 | <1 |
| COC(NC(=O)c1ccccc1)SC | COC(N=C(O)c1ccccc1)SC | 38 | 41 | <1 |
| COC(NC(=O)c1ccccc1)[N+](=O)[O-] | COC(N=C(O)c1ccccc1)[N+](=O)[O-] | 38 | 42 | <1 |
| COC(NC(=O)c1ccccc1)[N+](=O)[O-] | COC(N=C(O)c1ccccc1)=[N+]([O-])O | 61 | 64 | <1 |
| COC(NC(=O)c1ccccc1)[N+](=O)[O-] | COC(NC(=O)c1ccccc1)=[N+]([O-])O | 68 | 68 | <1 |
| COC(O)NC(=O)c1ccccc1 | COC(O)N=C(O)c1ccccc1 | 43 | 44 | <1 |
| COCNC(=O)c1ccccc1 | COCN=C(O)c1ccccc1 | 45 | 47 | <1 |
| CS(=O)(=O)C(C#N)NC(=O)c1ccccc1 | CS(=O)(=O)C(C#N)N=C(O)c1ccccc1 | 35 | 38 | <1 |
| CS(=O)(=O)C(Cl)NC(=O)c1ccccc1 | CS(=O)(=O)C(Cl)N=C(O)c1ccccc1 | 39 | 42 | <1 |
| CS(=O)(=O)C(F)NC(=O)c1ccccc1 | CS(=O)(=O)C(F)N=C(O)c1ccccc1 | 46 | 49 | <1 |